**Reaction enthalpies from bond strengths (computed, isolated molecules, 298.15 K, bond dissociation enthalpies in kcal/mol, machine-learned potential, ±0.5 kcal/mol)**

NCOC(=O)C(O)C=O + hydrogen chloride, Cl → NCOC(=O)C(Cl)C=O + water, O: ΔH 0.6 kcal/mol
  broken: C-O in NCOC(=O)C(O)C=O 88.4, Cl-H in hydrogen chloride, Cl 103.0
  formed: C-Cl in NCOC(=O)C(Cl)C=O 72.2, O-H in water, O 118.6